## Vibrations of CN(c1cccnc1)[C@@]12CCNCS[C@H]1CCSC2, C14H21N3S2 (calculated, isolated molecules, harmonic)

Vibrational wavenumbers, cm⁻¹: 44, 56, 78, 92, 124, 131, 173, 210, 216, 234, 250, 261, 264, 279, 316, 337, 345, 367, 394, 408, 421, 437, 490, 511, 513, 561, 572, 610, 634, 665, 680, 705, 733, 749, 760, 794, 827, 832, 871, 877, 908, 916, 942, 948, 975, 976, 998, 1008, 1025, 1038, 1039, 1062, 1080, 1095, 1105, 1131, 1141, 1156, 1159, 1178, 1183, 1191, 1218, 1225, 1242, 1251, 1264, 1281, 1286, 1295, 1310, 1325, 1335, 1341, 1364, 1365, 1374, 1383, 1408, 1448, 1461, 1470, 1472, 1474, 1486, 1490, 1494, 1501, 1505, 1516, 1521, 1614, 1632, 2947, 2952, 3010, 3036, 3037, 3046, 3071, 3073, 3086, 3093, 3100, 3103, 3108, 3120, 3136, 3146, 3174, 3176, 3181, 3204, 3526
Zero-point energy: 895.7 kJ/mol
Entropy at 298.15 K (vibrations below 60 cm^-1 counted as 60): 549.2 J/(mol K)
Rotational constants (GHz): 0.498, 0.256, 0.212